# Reaction energies, calculated (gas phase, 298.15 K, ±0.03 eV)

reaction	type	heat of reaction (eV)	Gibbs energy of reaction (eV)	log10 K
C[Si](C)(C)C1=NNCC1 + ClCl → C[Si](C)(CCl)C1=NNCC1 + Cl	chlorination of a saturated carbon	-1.122	-1.102	18.6
C[Si](C)(C)C1=NNCC1 + ClCl → C[Si](C)(C)C1=NNC(Cl)C1 + Cl	chlorination of a saturated carbon	-1.511	-1.480	25.0
Cc1ccc(C2=NNCC2)cc1 + ClCl → ClCc1ccc(C2=NNCC2)cc1 + Cl	chlorination of a saturated carbon	-1.184	-1.137	19.2
Cc1ccc(C2=NNCC2)cc1 + ClCl → Cc1ccc(C2=NNCC2)cc1Cl + Cl	chlorination of the aromatic ring	-1.316	-1.266	21.4
ClCC1=NNCC1 + ClCl → ClC(Cl)C1=NNCC1 + Cl	chlorination of a saturated carbon	-1.143	-1.118	18.9
ClCC1=NNCC1 + O → OCC1=NNCC1 + Cl	exchange of chlorine for hydroxyl	0.214	0.243	-4.1
FC(F)(F)OC1=NNCC1 + [H][H] → FC(F)(F)OC1CCNN1	hydrogenation of the C=N bond	-0.798	-0.417	7.0
FC(F)(F)OC1=NNCC1 + ClCl → FC(F)(F)OC1=NNCC1Cl + Cl	chlorination of a saturated carbon	-1.120	-1.090	18.4